Conformers (computed, gas phase, atoms numbered as in the SMILES, hydrogens last, ±0.4 kJ/mol)

C[Si](C)(C)Oc1ccccc1:

| conformer | shape | relative energy (kJ/mol) |
| --- | --- | --- |
| 1 | C1-Si2-O5-C6 180°; Si2-O5-C6-C7 -91° | 0.0 |
| 2 | C1-Si2-O5-C6 -61°; Si2-O5-C6-C7 0° | 2.3 |

C[Si](C)(C)Oc1ccon1:

| conformer | shape | relative energy (kJ/mol) |
| --- | --- | --- |
| 1 | C1-Si2-O5-C6 180°; Si2-O5-C6-C7 -180° | 0.0 |
| 2 | C1-Si2-O5-C6 -62°; Si2-O5-C6-C7 1° | 16.0 |

C[Si](C)(C)Oc1cncs1:

| conformer | shape | relative energy (kJ/mol) |
| --- | --- | --- |
| 1 | C1-Si2-O5-C6 -56°; Si2-O5-C6-C7 -8° | 0.0 |
| 2 | C1-Si2-O5-C6 -61°; Si2-O5-C6-C7 180° | 1.3 |

C[Si](C)(C)Oc1cnncn1:

| conformer | shape | relative energy (kJ/mol) |
| --- | --- | --- |
| 1 | C1-Si2-O5-C6 62°; Si2-O5-C6-C7 179° | 0.0 |
| 2 | C1-Si2-O5-C6 179°; Si2-O5-C6-C7 1° | 19.7 |